# Computed enthalpies of homolysis (isolated molecules, 298.15 K, some bonds left out, from a machine-learned potential, ±0.02 eV)

## CCOC(=O)C(O)O

{"bond": "C-C", "radicals_formed": "methyl radical, [CH3] + [CH2]OC(=O)C(O)O", "enthalpy_of_homolysis_ev": 3.929}
{"bond": "C-O", "radicals_formed": "CC[O] + O=[C]C(O)O", "enthalpy_of_homolysis_ev": 4.392}
{"bond": "C-C", "radicals_formed": "CCO[C]=O + O[CH]O", "enthalpy_of_homolysis_ev": 3.898}
{"bond": "C-O", "radicals_formed": "CCOC(=O)[CH]O + hydroxyl radical, [OH]", "enthalpy_of_homolysis_ev": 3.656}
{"bond": "C-H", "radicals_formed": "[CH2]COC(=O)C(O)O + hydrogen atom, [H]", "enthalpy_of_homolysis_ev": 4.443}
{"bond": "C-H", "radicals_formed": "C[CH]OC(=O)C(O)O + hydrogen atom, [H]", "enthalpy_of_homolysis_ev": 4.267}
{"bond": "C-H", "radicals_formed": "CCOC(=O)[C](O)O + hydrogen atom, [H]", "enthalpy_of_homolysis_ev": 3.557}
{"bond": "O-H", "radicals_formed": "CCOC(=O)C([O])O + hydrogen atom, [H]", "enthalpy_of_homolysis_ev": 4.601}

## CCC(=O)CCC(=O)F

{"bond": "C-C", "radicals_formed": "methyl radical, [CH3] + [CH2]C(=O)CCC(=O)F", "enthalpy_of_homolysis_ev": 3.685}
{"bond": "C-C", "radicals_formed": "ethyl radical, [CH2]C + O=[C]CCC(=O)F", "enthalpy_of_homolysis_ev": 3.725}
{"bond": "C-C", "radicals_formed": "CC[C]=O + [CH2]CC(=O)F", "enthalpy_of_homolysis_ev": 3.694}
{"bond": "C-C", "radicals_formed": "[CH2]C(=O)CC + [CH2]C(=O)F", "enthalpy_of_homolysis_ev": 3.552}
{"bond": "C-C", "radicals_formed": "[CH2]CC(=O)CC + O=[C]F", "enthalpy_of_homolysis_ev": 4.248}
{"bond": "C-F", "radicals_formed": "CCC(=O)CC[C]=O + fluorine atom, [F]", "enthalpy_of_homolysis_ev": 5.300}
{"bond": "C-H", "radicals_formed": "[CH2]CC(=O)CCC(=O)F + hydrogen atom, [H]", "enthalpy_of_homolysis_ev": 4.416}
{"bond": "C-H", "radicals_formed": "C[CH]C(=O)CCC(=O)F + hydrogen atom, [H]", "enthalpy_of_homolysis_ev": 3.969}
{"bond": "C-H", "radicals_formed": "CCC(=O)[CH]CC(=O)F + hydrogen atom, [H]", "enthalpy_of_homolysis_ev": 4.084}
{"bond": "C-H", "radicals_formed": "CCC(=O)C[CH]C(=O)F + hydrogen atom, [H]", "enthalpy_of_homolysis_ev": 4.137}